Isomers (computed, isolated molecules, 298.15 K)

**C11H15NO2 (±0.6 kcal/mol)**

isomer: ΔH relative to the lowest isomer listed (kcal/mol)
CN(C)CO/C=C\Oc1ccccc1: 60.2
CC/C(Cc1ccc(OC)cc1)=N\O: 57.1
C=C(C)COCOCc1ccncc1: 50.1
CN(CC1CC1)C(=O)Cc1ccco1: 47.9
CN(C)CC(=O)c1cccc(CO)c1: 33.4
O=C1NC(=O)[C@H](C2CC2)[C@H]1C1CCC1: 28.7
COCOC(=N)Cc1ccc(C)cc1: 28.4
CCCNC(=O)c1cccc(OC)c1: 13.2
CCCOc1cccc(NC(C)=O)c1: 9.5
CN(C)c1cccc(CCC(=O)O)c1: 9.0
COC(=O)C[C@H](N)Cc1ccccc1: 7.9
CC(=O)N[C@H](O)CCc1ccccc1: 0.0

**C5H6F3NO (±0.2 kcal/mol)**

O=C1N[C@H](C(F)F)[C@@H]1CF: 0.8
O=C1N[C@H](C(F)F)[C@H]1CF: 0.0